Isomers, computed (isolated molecules, 298.15 K):

C9H18O4 (±0.02 eV)

isomer	relative enthalpy (eV)
COC(CCC(=O)O)(OC)C(C)C	0.000
COC(CC(C)C)(OC)OC(C)=O	0.117
COC(CC(C)(C)C)(OC)C(=O)O	0.177
COC(CCO)(CCC(C)=O)OC	0.774

C12H13F2N (±0.03 eV)

isomer	relative enthalpy (eV)
Nc1ccc(C2=CCC[C@H]2C(F)F)cc1	0.000
Nc1ccc([C@H]2CCC=C2C(F)F)cc1	0.206
C=C[C@H](N/C=C/c1ccccc1)C(F)F	1.165
Nc1ccc([C@H]2C[C@@H]2/C=C/C(F)F)cc1	1.176

C9H9NO3S (±0.01 eV)

isomer	relative enthalpy (eV)
NC(=O)COC(=O)/C=C/c1cccs1	0.000
NC(=O)COC(=O)/C=C\c1cccs1	0.183

C15H20O2 (±0.012 eV)

isomer	relative enthalpy (eV)
COc1ccc([C@H](C=O)/C=C/C(C)(C)C)cc1	0.000
COc1ccc([C@H](C=O)/C=C\C(C)(C)C)cc1	0.176